**Conformers of C=CC/C(=C\Oc1ccccc1)C1CC1 (calculated, isolated molecules, atoms numbered as in the SMILES, hydrogens last, machine-learned potential, ±0.4 kJ/mol)**

conformer: shape | ΔE (kJ/mol)
1: C1-C2-C3-C4 115°; C2-C3-C4-C5 111°; C4-C5-O6-C7 -144°; C5-O6-C7-C8 -157°; C3-C4-C13-C14 -82° | 0.0
2: C1-C2-C3-C4 -114°; C2-C3-C4-C5 -112°; C4-C5-O6-C7 149°; C5-O6-C7-C8 -26°; C3-C4-C13-C14 152° | 0.0
3: C1-C2-C3-C4 -13°; C2-C3-C4-C5 103°; C4-C5-O6-C7 145°; C5-O6-C7-C8 158°; C3-C4-C13-C14 -80° | 0.7
4: C1-C2-C3-C4 114°; C2-C3-C4-C5 -104°; C4-C5-O6-C7 139°; C5-O6-C7-C8 -24°; C3-C4-C13-C14 -85° | 2.8